Computed bond dissociation enthalpies of CC(=O)NC(=O)NCC#N (isolated molecules, 298.15 K, machine-learned potential, ±0.02 eV):

{"bond": "C-H", "radicals_formed": "CC(=O)NC(=O)N[CH]C#N + [H] (hydrogen atom)", "bond_dissociation_enthalpy_ev": 3.682}
{"bond": "C-N", "radicals_formed": "CC(=O)NC([NH])=O + [CH2]C#N", "bond_dissociation_enthalpy_ev": 3.791}
{"bond": "C-C", "radicals_formed": "[CH3] (methyl radical) + N#CCNC(=O)N[C]=O", "bond_dissociation_enthalpy_ev": 3.962}
{"bond": "C-H", "radicals_formed": "[CH2]C(=O)NC(=O)NCC#N + [H] (hydrogen atom)", "bond_dissociation_enthalpy_ev": 4.264}
{"bond": "C-N", "radicals_formed": "CC(=O)N[C]=O + N#CC[NH]", "bond_dissociation_enthalpy_ev": 4.344}
{"bond": "C-N", "radicals_formed": "C[C]=O (acetyl radical) + N#CCNC([NH])=O", "bond_dissociation_enthalpy_ev": 4.453}
{"bond": "C-N", "radicals_formed": "CC([NH])=O + N#CCN[C]=O", "bond_dissociation_enthalpy_ev": 4.585}
{"bond": "C-C", "radicals_formed": "[CH2]NC(=O)NC(C)=O + [C]#N", "bond_dissociation_enthalpy_ev": 4.766}
{"bond": "N-H", "radicals_formed": "CC(=O)NC(=O)[N]CC#N + [H] (hydrogen atom)", "bond_dissociation_enthalpy_ev": 4.850}
{"bond": "N-H", "radicals_formed": "CC(=O)[N]C(=O)NCC#N + [H] (hydrogen atom)", "bond_dissociation_enthalpy_ev": 5.030}